**Reaction enthalpies from bond strengths (computed, isolated molecules, 298.15 K, bond dissociation enthalpies in kJ/mol, ±2 kJ/mol)**

CSC1CN(F)CCO1 + N -> CSC1CN(N)CCO1 + F
Broken: N-F in CSC1CN(F)CCO1 296.2, N-H in N 448.6
Formed: N-N in CSC1CN(N)CCO1 266.9, F-H in F 570.3
ΔH = 744.8 - 837.2 = -92.4 kJ/mol

FC1CN(Br)CCO1 + O -> ON1CCOC(F)C1 + Br
Broken: N-Br in FC1CN(Br)CCO1 189.3, O-H in O 496.4
Formed: N-O in ON1CCOC(F)C1 253.0, Br-H in Br 364.7
ΔH = 685.7 - 617.7 = 68.0 kJ/mol